Enthalpies of isomers, computed (isolated molecules, 298.15 K)

C10H14N8OS (±0.9 kcal/mol)

isomer                                                     ΔH relative to the lowest isomer listed (kcal/mol)
CC(=O)n1nc([C@@](N)(CS)c2nnn[nH]2)c2c1NCC2                 0.0
NN[C@@H]1C[C@@H](Sc2nnon2)[C@H]2c3cn[nH]c3[C@H](N)[C@H]21  63.8

C10H7ClN2O3 (±0.7 kcal/mol)

isomer                              ΔH relative to the lowest isomer listed (kcal/mol)
O=C1CC(=O)N(c2ccc(Cl)cc2)C(=O)N1    0.0
O=[N+]([O-])c1ccc(Cl)c2c(CO)ccnc12  104.4

C14H16O (±0.2 kcal/mol)

isomer                        ΔH relative to the lowest isomer listed (kcal/mol)
C=C(/C=C/c1ccc(C)cc1)CC(C)=O  0.0
C=C(/C=C\c1ccc(C)cc1)CC(C)=O  4.6